Distorted molecules, calculated positions (Å) and forces (eV/Å, ±0.009). Atoms in the order of the SMILES, hydrogens last

N#CC[C@@H]1NC(=O)[C@@H]1[C@@H]1CO1

Energy above the relaxed shape: 5.624 eV

{"atoms": ["N", "C", "C", "C", "N", "C", "O", "C", "C", "C", "O", "H", "H", "H", "H", "H", "H", "H", "H"],
 "positions": [[2.718, 2.31, -0.503], [2.181, 1.202, -0.656], [1.627, -0.08, -1.089], [1.239, -0.627, 0.454], [0.348, -1.813, 0.35], [-0.741, -1.58, 0.754], [-1.694, -2.185, 0.87], [-0.21, 0.132, 1.013], [-0.983, 1.044, 0.026], [-2.359, 0.782, -0.325], [-1.327, 0.575, -1.245], [0.854, -0.124, -1.633], [2.467, -0.661, -1.344], [1.904, -0.521, 1.169], [0.684, -2.717, 0.18], [-0.367, 0.275, 1.965], [-0.585, 1.909, 0.181], [-2.828, 1.789, -0.468], [-2.791, 0.103, 0.129]],
 "forces": [[-3.14, -6.419, -0.458], [2.917, 7.06, -0.902], [5.605, 0.112, 8.975], [-7.994, 1.137, -4.813], [13.082, -2.067, -3.394], [-4.182, 8.975, 3.279], [-6.21, -3.673, 0.987], [-0.412, -4.315, -7.462], [0.451, -5.629, 2.221], [3.111, 9.254, -2.928], [0.663, -0.796, -0.984], [-5.634, 0.085, -4.194], [0.724, -0.877, -0.954], [3.702, -0.328, 3.049], [0.478, -1.612, -0.555], [-0.103, 1.456, 5.092], [1.647, 5.921, -0.354], [-0.429, -1.415, -0.139], [-4.276, -6.869, 3.534]]}

C[Si](C)(C)/C=C/CB(O)O

Energy above the relaxed shape: 4.331 eV

{"atoms": ["C", "Si", "C", "C", "C", "C", "C", "B", "O", "O", "H", "H", "H", "H", "H", "H", "H", "H", "H", "H", "H", "H", "H", "H", "H"],
 "positions": [[0.118, -2.803, -1.379], [-0.739, -1.142, -0.772], [-1.105, -0.174, -2.354], [-2.214, -1.575, 0.099], [0.609, -0.305, 0.346], [1.051, 0.97, -0.057], [1.89, 1.665, 0.815], [1.014, 2.659, 2.06], [-0.054, 2.314, 2.409], [1.737, 3.732, 2.573], [-0.463, -3.413, -1.949], [0.492, -3.471, -0.548], [0.988, -2.638, -2.052], [-0.214, 0.122, -2.951], [-1.596, 0.7, -1.971], [-1.778, -0.762, -2.94], [-2.85, -2.228, -0.299], [-2.656, -0.704, 0.565], [-1.892, -2.19, 1.193], [0.769, -0.771, 1.171], [0.633, 1.404, -0.903], [2.619, 1.099, 1.464], [2.568, 2.312, 0.363], [-0.477, 1.562, 1.717], [1.148, 4.15, 3.076]],
 "forces": [[2.152, 1.451, 1.989], [4.097, -1.236, -1.681], [1.215, 0.061, 0.933], [2.076, 0.394, 6.434], [-3.468, 4.505, -7.807], [-1.323, -5.126, 2.583], [1.458, 2.664, 4.32], [13.092, 2.052, -5.643], [-13.002, -5.994, 0.928], [2.532, -3.364, -3.37], [-2.238, -1.645, -1.562], [-0.327, 0.885, -0.596], [-0.303, 0.349, 0.636], [-0.637, -0.295, 0.499], [-0.475, 0.772, -0.343], [-0.461, -0.204, -0.489], [-2.823, -2.226, -1.908], [-0.67, 0.19, -0.29], [-0.47, 1.557, -3.048], [1.932, -2.466, 5.392], [-0.431, 0.729, -1.536], [-1.199, -0.234, -0.561], [0.877, 1.567, -1.12], [1.657, 2.462, 2.678], [-3.265, 3.151, 3.561]]}

C[S@@](=O)C[C@H](CO)[N+](=O)[O-]

Energy above the relaxed shape: 1.132 eV

{"atoms": ["C", "S", "O", "C", "C", "C", "O", "N", "O", "O", "H", "H", "H", "H", "H", "H", "H", "H", "H"],
 "positions": [[1.238, 1.818, -1.884], [1.2, 0.277, -0.853], [2.11, 0.443, 0.316], [-0.457, 0.599, -0.129], [-1.093, -0.591, 0.561], [0.007, -1.258, 1.57], [0.491, -0.339, 2.393], [-1.627, -1.565, -0.391], [-1.363, -1.496, -1.65], [-2.21, -2.577, 0.176], [2.242, 1.889, -2.214], [0.615, 1.762, -2.629], [1.031, 2.689, -1.197], [-1.079, 0.936, -0.939], [-0.3, 1.378, 0.527], [-1.918, -0.281, 1.252], [0.724, -1.875, 0.937], [-0.56, -1.999, 2.151], [1.246, 0.078, 1.871]],
 "forces": [[2.722, 0.68, 5.99], [-0.757, 0.235, -0.316], [0.357, 0.284, -0.011], [-0.418, -1.594, -1.877], [0.963, 0.662, 1.517], [-2.338, -3.116, -2.297], [2.495, 2.129, -0.013], [-0.45, -3.483, -1.151], [-0.85, 0.062, 3.563], [1.413, 2.962, -1.955], [0.937, 0.047, -0.373], [-3.566, -0.46, -4.035], [0.109, -0.896, -0.763], [-0.334, 0.185, -0.367], [0.342, 1.6, 1.552], [0.564, -0.219, -0.908], [-0.392, 1.025, 0.681], [0.093, 0.152, -0.196], [-0.889, -0.255, 0.959]]}

C#C/C=C/C=N/CF

Energy above the relaxed shape: 1.006 eV

{"atoms": ["C", "C", "C", "C", "C", "N", "C", "F", "H", "H", "H", "H", "H", "H"],
 "positions": [[3.793, -0.369, -1.641], [2.558, -0.185, -1.522], [1.254, -0.076, -1.208], [0.587, -0.083, 0.024], [-0.714, -0.011, 0.262], [-1.213, 0.014, 1.408], [-2.568, 0.266, 1.612], [-3.315, 0.404, 0.394], [4.788, -0.6, -1.899], [0.581, 0.13, -2.01], [1.241, -0.213, 0.931], [-1.301, 0.193, -0.652], [-3.086, -0.483, 2.12], [-2.631, 1.223, 2.201]],
 "forces": [[-3.926, 0.53, 0.131], [6.294, -0.973, -0.004], [-4.644, 0.783, 1.995], [8.565, -1.276, -0.169], [-4.555, 1.353, -2.657], [-0.323, -0.478, 2.188], [-0.345, 2.23, -1.193], [0.475, 0.231, 0.886], [0.405, 0.027, -0.04], [-0.361, -0.064, -0.857], [-0.629, 0.096, -0.9], [-0.347, -0.287, 0.435], [-0.412, -1.409, 0.962], [-0.196, -0.763, -0.775]]}

CC(=O)/C=C/C(=O)COC(C)=O

Energy above the relaxed shape: 10.787 eV

{"atoms": ["C", "C", "O", "C", "C", "C", "O", "C", "O", "C", "C", "O", "H", "H", "H", "H", "H", "H", "H", "H", "H", "H"],
 "positions": [[2.737, -2.153, -2.504], [2.424, -2.266, -0.883], [2.997, -3.09, -0.3], [1.354, -1.613, -0.309], [0.495, -0.659, -1.165], [-0.661, 0.2, -0.428], [-1.359, 0.878, -0.973], [-0.773, 0.06, 0.98], [-1.967, 0.712, 1.549], [-1.495, 2.153, 1.579], [-2.861, 3.078, 1.877], [-0.771, 2.738, 1.433], [2.997, -1.015, -2.593], [3.531, -2.813, -2.659], [1.971, -2.538, -3.058], [1.199, -1.728, 0.774], [0.582, -0.435, -2.082], [-1.07, -1.124, 1.405], [0.027, 0.121, 1.788], [-3.324, 2.511, 2.635], [-2.545, 4.142, 1.815], [-3.552, 2.893, 0.963]],
 "forces": [[0.946, 3.767, 4.3], [-0.233, 0.129, -6.363], [3.104, -3.46, 3.161], [-5.497, 6.141, -2.268], [0.502, -3.603, 11.941], [7.799, -6.735, 1.808], [-5.934, 6.019, -5.694], [-2.165, -5.082, 7.735], [3.809, 1.704, -1.207], [-45.111, -25.478, 8.631], [-0.59, -2.345, -3.466], [43.163, 27.213, -8.736], [-0.471, -2.265, -0.763], [1.661, -0.478, -0.096], [-2.423, -0.171, -1.427], [-0.155, 0.093, -0.738], [1.116, 1.118, -6.863], [0.843, 2.623, -2.134], [-0.141, 0.731, -1.884], [-0.926, 0.714, 1.661], [-0.417, -0.945, 1.074], [1.121, 0.307, 1.324]]}

C#Cc1cc([N+](=O)[O-])on1

Energy above the relaxed shape: 4.377 eV

{"atoms": ["C", "C", "C", "C", "C", "N", "O", "O", "O", "N", "H", "H"],
 "positions": [[1.163, 0.502, -3.316], [0.586, 0.367, -2.192], [0.042, 0.098, -1.034], [0.454, -0.091, 0.367], [-0.705, -0.292, 1.189], [-0.6, -0.408, 2.496], [0.296, 0.207, 3.237], [-1.672, -0.778, 2.969], [-1.504, -0.828, 0.466], [-1.166, -0.425, -0.883], [1.694, 0.93, -3.999], [1.317, 0.67, 0.617]],
 "forces": [[-4.986, -2.185, 8.489], [4.427, 1.544, -8.592], [-3.765, -4.04, 9.096], [3.788, 6.417, 1.067], [11.188, 2.008, -3.124], [-0.364, 2.776, 7.118], [-1.633, -2.162, -2.856], [-0.276, -1.124, 0.895], [-6.295, -1.418, -5.254], [-3.523, -1.543, -3.163], [2.805, 1.974, -4.056], [-1.365, -2.246, 0.38]]}